Enthalpies of isomers, calculated (isolated molecules, 298.15 K, machine-learned potential, ±0.3 kcal/mol)

C15H19F3N2O2S

isomer: enthalpy above the lowest of these (kcal/mol)
- CSC[C@H]1NC[C@](F)(Oc2ccccc2)[C@H](/C=N/O)[C@H]1C(F)F: 0.0
- CSC[C@H]1NC[C@](F)(Oc2ccccc2)[C@H](/C=N/O)[C@@H]1C(F)F: 0.9
- CSC[C@H]1NC[C@@](F)(Oc2ccccc2)[C@H](/C=N/O)[C@H]1C(F)F: 2.9
- CSC[C@H]1NC[C@](F)(Oc2ccccc2)[C@H](/C=N\O)[C@H]1C(F)F: 6.5

C17H23ClN2O3

- CC(C)(CC=O)c1nc(C[C@H]2CC[C@H]3CCO[C@H]32)nc(Cl)c1O: 0.0
- CC(C)(CC=O)c1nc(C[C@H]2CC[C@@H]3CCO[C@@H]32)nc(Cl)c1O: 0.4
- CC(C)(CC=O)c1nc(C[C@H]2CC[C@H]3CCO[C@@H]32)nc(Cl)c1O: 9.7
- CC(C)(CC=O)c1nc(C[C@H]2CC[C@@H]3CCO[C@H]32)nc(Cl)c1O: 11.2